Calculated positions (Å), a relaxed molecule. Atoms in the order of the SMILES, hydrogens last

**COc1ccc(/C=C\C=C\c2ccccc2)cc1**

atom x y z
C1 -3.198 -4.211 -0.888
O2 -2.053 -4.304 -1.711
C3 -0.981 -3.545 -1.361
C4 0.134 -3.644 -2.197
C5 1.271 -2.910 -1.921
C6 1.335 -2.042 -0.820
C7 2.565 -1.283 -0.569
C8 2.664 -0.024 -0.097
C9 1.566 0.883 0.164
C10 1.732 2.078 0.760
C11 0.685 3.063 1.030
C12 0.989 4.179 1.815
C13 0.025 5.136 2.109
C14 -1.267 4.997 1.617
C15 -1.584 3.893 0.826
C16 -0.621 2.938 0.535
C17 0.221 -1.978 0.015
C18 -0.933 -2.715 -0.246
H19 -3.937 -4.871 -1.329
H20 -2.981 -4.535 0.130
H21 -3.586 -3.191 -0.869
H22 0.083 -4.303 -3.051
H23 2.129 -2.997 -2.576
H24 3.489 -1.799 -0.806
H25 3.658 0.374 0.072
H26 0.581 0.577 -0.164
H27 2.729 2.350 1.095
H28 1.994 4.290 2.201
H29 0.283 5.988 2.720
H30 -2.019 5.740 1.839
H31 -2.583 3.780 0.431
H32 -0.884 2.097 -0.091
H33 0.259 -1.368 0.907
H34 -1.768 -2.642 0.434

Bonds of each atom but hydrogen, with their lengths:
C1: O2 1.413, H19 1.085, H20 1.090, H21 1.091
O2: C1 1.413, C3 1.359
C3: O2 1.359, C4 1.397, C18 1.391
C4: C3 1.397, C5 1.381, H22 1.080
C5: C4 1.381, C6 1.403, H23 1.083
C6: C5 1.403, C7 1.467, C17 1.394
C7: C6 1.467, C8 1.348, H24 1.085
C8: C7 1.348, C9 1.448, H25 1.084
C9: C8 1.448, C10 1.346, H26 1.082
C10: C9 1.346, C11 1.463, H27 1.086
C11: C10 1.463, C12 1.398, C16 1.402
C12: C11 1.398, C13 1.390, H28 1.082
C13: C12 1.390, C14 1.389, H29 1.080
C14: C13 1.389, C15 1.395, H30 1.080
C15: C14 1.395, C16 1.387, H31 1.080
C16: C11 1.402, C15 1.387, H32 1.081
C17: C6 1.394, C18 1.394, H33 1.081
C18: C3 1.391, C17 1.394, H34 1.079

Angles: C1–O2–C3 117°, O2–C3–C4 116°, O2–C3–C18 125°, C4–C3–C18 120°, C3–C4–C5 120°, C4–C5–C6 122°, C5–C6–C7 120°, C5–C6–C17 118°, C7–C6–C17 123°, C6–C7–C8 127°, C7–C8–C9 126°, C8–C9–C10 123°, C9–C10–C11 126°, C10–C11–C12 119°, C10–C11–C16 123°, C12–C11–C16 118°, C11–C12–C13 121°, C12–C13–C14 120°, C13–C14–C15 119°, C14–C15–C16 120°, C11–C16–C15 121°, C6–C17–C18 122°, C3–C18–C17 120°

C7=C8 Z: C6 and C9 on the same side
C9=C10 E: C8 and C11 on opposite sides